Computed conformers (gas phase, atoms numbered as in the SMILES, hydrogens last, machine-learned potential, ±0.1 kcal/mol)

**NNC(=S)NCO**

{"conformer": "1", "shape": "H8-N1-N2-C3 130°; N1-N2-C3-S4 171°; N2-C3-N5-C6 177°; C3-N5-C6-O7 -69°; N5-C6-O7-H14 69°", "delta_e_kcal_per_mol": 0.00}
{"conformer": "2", "shape": "H8-N1-N2-C3 37°; N1-N2-C3-S4 6°; N2-C3-N5-C6 -174°; C3-N5-C6-O7 68°; N5-C6-O7-H14 -70°", "delta_e_kcal_per_mol": 1.62}
{"conformer": "3", "shape": "H8-N1-N2-C3 -48°; N1-N2-C3-S4 170°; N2-C3-N5-C6 -173°; C3-N5-C6-O7 68°; N5-C6-O7-H14 -70°", "delta_e_kcal_per_mol": 2.77}
{"conformer": "4", "shape": "H8-N1-N2-C3 -34°; N1-N2-C3-S4 -5°; N2-C3-N5-C6 18°; C3-N5-C6-O7 -72°; N5-C6-O7-H14 -58°; hydrogen bond N2-H···O7 2.15 Å", "delta_e_kcal_per_mol": 2.81}

**NNC(=S)N[SiH3]**

{"conformer": "1", "shape": "H7-N1-N2-C3 -121°; N1-N2-C3-S4 -179°; N2-C3-N5-Si6 180°", "delta_e_kcal_per_mol": 0.00}
{"conformer": "2", "shape": "H7-N1-N2-C3 -72°; N1-N2-C3-S4 7°; N2-C3-N5-Si6 -179°", "delta_e_kcal_per_mol": 1.29}
{"conformer": "3", "shape": "H7-N1-N2-C3 -67°; N1-N2-C3-S4 -175°; N2-C3-N5-Si6 -179°", "delta_e_kcal_per_mol": 2.83}
{"conformer": "4", "shape": "H7-N1-N2-C3 31°; N1-N2-C3-S4 7°; N2-C3-N5-Si6 -18°", "delta_e_kcal_per_mol": 4.07}

**NNC(N)=S**

{"conformer": "1", "shape": "H6-N1-N2-C3 130°; N1-N2-C3-N4 -9°; N2-C3-N4-H9 -178°", "delta_e_kcal_per_mol": 0.00}
{"conformer": "2", "shape": "H6-N1-N2-C3 -79°; N1-N2-C3-N4 -171°; N2-C3-N4-H9 -170°", "delta_e_kcal_per_mol": 1.29}
{"conformer": "3", "shape": "H6-N1-N2-C3 -45°; N1-N2-C3-N4 -12°; N2-C3-N4-H9 -170°", "delta_e_kcal_per_mol": 2.97}

**Nc1ccc(NC(=S)NBr)cc1**

{"conformer": "1", "shape": "H13-N1-C2-C3 27°; C4-C5-N6-C7 -51°; C5-N6-C7-S8 2°; N6-C7-N9-Br10 32°", "delta_e_kcal_per_mol": 0.00}
{"conformer": "2", "shape": "H13-N1-C2-C3 -27°; C4-C5-N6-C7 -143°; C5-N6-C7-S8 -159°; N6-C7-N9-Br10 50°", "delta_e_kcal_per_mol": 1.51}
{"conformer": "3", "shape": "H13-N1-C2-C3 -157°; C4-C5-N6-C7 117°; C5-N6-C7-S8 -178°; N6-C7-N9-Br10 -164°", "delta_e_kcal_per_mol": 3.45}
{"conformer": "4", "shape": "H13-N1-C2-C3 157°; C4-C5-N6-C7 -60°; C5-N6-C7-S8 2°; N6-C7-N9-Br10 -169°", "delta_e_kcal_per_mol": 6.42}